Relaxed molecules: calculated positions (Å); atoms in no particular order

Positions:
H1 -4.103 -0.310 0.552
H2 -5.202 0.722 -0.387
H3 2.344 -1.354 -1.150
C4 2.365 -0.982 1.552
H5 -2.311 -1.375 -0.376
H6 2.494 -2.040 1.361
O7 -3.263 1.168 -0.638
Br8 4.794 -0.303 0.305
C9 -4.258 0.190 -0.405
C10 -1.011 1.716 -0.923
C11 -0.233 -0.923 -0.621
C12 0.325 1.369 -0.995
C13 -1.976 0.732 -0.696
C14 -1.586 -0.594 -0.547
H15 2.721 0.296 -1.621
H16 1.428 -1.260 3.416
C17 2.203 -0.307 -0.876
C18 2.847 -0.063 0.487
C19 0.740 0.042 -0.845
H20 2.728 0.975 0.788
H21 0.061 -1.958 -0.500
H22 1.062 2.140 -1.180
H23 -1.335 2.740 -1.044
H24 1.653 0.494 2.876
C25 1.787 -0.560 2.675
H26 -4.275 -0.554 -1.204

Bonds of each atom but hydrogen, with their lengths:
C4: H6 1.083, C18 1.487, C25 1.332
O7: C9 1.414, C13 1.360
Br8: C18 1.970
C9: H1 1.091, H2 1.084, O7 1.414, H26 1.092
C10: C12 1.382, C13 1.397, H23 1.081
C11: C14 1.394, C19 1.389, H21 1.083
C12: C10 1.382, C19 1.398, H22 1.083
C13: O7 1.360, C10 1.397, C14 1.390
C14: H5 1.079, C11 1.394, C13 1.390
C17: H3 1.091, H15 1.089, C18 1.527, C19 1.504
C18: C4 1.487, Br8 1.970, C17 1.527, H20 1.087
C19: C11 1.389, C12 1.398, C17 1.504
C25: C4 1.332, H16 1.081, H24 1.081

Double bond: C4=C25
Aromatic bonds: C10:C12, C10:C13, C11:C14, C11:C19, C12:C19, C13:C14

C18 [C@@H]: H20, Br8, C17 clockwise seen from C4

SMILES: C=C[C@@H](Br)Cc1ccc(OC)cc1

Atoms in the order of the SMILES: C25, C4, C18, Br8, C17, C19, C12, C10, C13, O7, C9, C14, C11

---

Positions:
C1 -0.208 0.709 -1.440
C2 0.759 1.389 -0.696
C3 -1.726 -1.630 1.129
H4 2.548 1.933 -1.747
C5 -1.015 -0.254 -0.851
C6 -0.880 -0.561 0.503
H7 -2.762 -1.547 0.816
H8 0.199 -0.111 2.300
H9 -1.692 -1.554 2.218
H10 -0.330 0.940 -2.489
H11 1.972 3.164 -0.630
C12 1.653 2.407 -1.345
C13 0.890 1.080 0.655
C14 0.083 0.113 1.248
H15 -1.757 -0.773 -1.444
H16 1.628 1.599 1.252
N17 0.947 -3.568 1.053
N18 -0.132 -3.244 0.919
H19 1.145 2.907 -2.169
N20 -1.325 -3.000 0.718

Bonds of each atom but hydrogen, with their lengths:
C1: C2 1.397, C5 1.388, H10 1.081
C2: C1 1.397, C12 1.502, C13 1.392
C3: C6 1.500, H7 1.085, H9 1.092, N20 1.485
C5: C1 1.388, C6 1.395, H15 1.082
C6: C3 1.500, C5 1.395, C14 1.392
C12: C2 1.502, H4 1.090, H11 1.089, H19 1.090
C13: C2 1.392, C14 1.392, H16 1.082
C14: C6 1.392, H8 1.082, C13 1.392
N17: N18 1.135
N18: N17 1.135, N20 1.234
N20: C3 1.485, N18 1.234

Double bonds: N17=N18, N18=N20
Aromatic bonds: C1:C2, C1:C5, C2:C13, C5:C6, C6:C14, C13:C14

SMILES: Cc1ccc(CN=[N+]=[N-])cc1

Atoms in the order of the SMILES: C12, C2, C1, C5, C6, C3, N20, N18, N17, C14, C13

---

Positions:
H1 -2.047 -2.068 -0.363
S2 0.132 -1.418 -2.213
C3 -1.295 2.120 0.955
C4 2.338 -1.711 -0.965
H5 -2.141 2.435 0.343
C6 1.840 -1.517 -2.222
N7 -0.882 0.784 0.571
H8 2.383 -1.434 -3.148
C9 1.311 -1.781 0.017
O10 -2.912 -0.082 1.018
H11 1.556 4.482 0.542
H12 0.046 0.631 0.215
C13 0.054 -1.640 -0.508
C14 0.744 3.809 0.661
C15 -0.184 3.054 0.799
C16 -1.251 -1.610 0.220
H17 -1.641 2.113 1.989
H18 3.391 -1.807 -0.752
H19 -1.165 -2.189 1.140
H20 1.489 -1.936 1.071
C21 -1.767 -0.234 0.630

Bonds of each atom but hydrogen, with their lengths:
S2: C6 1.711, C13 1.721
C3: H5 1.091, N7 1.450, C15 1.460, H17 1.090
C4: C6 1.366, C9 1.423, H18 1.079
C6: S2 1.711, C4 1.366, H8 1.077
N7: C3 1.450, H12 1.006, C21 1.350
C9: C4 1.423, C13 1.370, H20 1.080
O10: C21 1.218
C13: S2 1.721, C9 1.370, C16 1.495
C14: H11 1.061, C15 1.204
C15: C3 1.460, C14 1.204
C16: H1 1.088, C13 1.495, H19 1.090, C21 1.526
C21: N7 1.350, O10 1.218, C16 1.526

Double bond: O10=C21
Triple bond: C14#C15
Aromatic bonds: S2:C6, S2:C13, C4:C6, C4:C9, C9:C13

SMILES: C#CCNC(=O)Cc1cccs1

Atoms in the order of the SMILES: C14, C15, C3, N7, C21, O10, C16, C13, C9, C4, C6, S2

---

Positions:
C1 0.777 -0.173 0.087
H2 -0.442 -2.493 -1.966
C3 -0.393 0.110 -1.988
H4 -0.305 1.689 0.381
C5 0.150 0.894 0.967
N6 -0.167 -0.758 -0.845
H7 0.529 0.272 -2.566
O8 -0.881 0.272 1.768
H9 -1.137 -0.340 -2.642
H10 0.661 2.210 2.591
O11 -2.869 -0.584 1.677
C12 1.138 1.463 1.961
C13 0.296 -2.060 -1.294
H14 0.413 -2.724 -0.439
H15 1.963 1.931 1.427
O16 -2.396 1.014 0.289
H17 1.256 -2.003 -1.828
H18 1.651 0.263 -0.427
H19 -0.778 1.073 -1.663
H20 1.144 -0.960 0.747
H21 1.539 0.674 2.596
N22 -2.152 0.229 1.169

Bonds of each atom but hydrogen, with their lengths:
C1: C5 1.519, N6 1.450, H18 1.104, H20 1.091
C3: N6 1.453, H7 1.100, H9 1.088, H19 1.087
C5: C1 1.519, H4 1.087, O8 1.446, C12 1.513
N6: C1 1.450, C3 1.453, C13 1.453
O8: C5 1.446, N22 1.406
O11: N22 1.197
C12: C5 1.513, H10 1.087, H15 1.088, H21 1.089
C13: H2 1.088, N6 1.453, H14 1.089, H17 1.100
O16: N22 1.204
N22: O8 1.406, O11 1.197, O16 1.204

Double bond: O11=N22

C5 [C@@H]: H4, C1, O8 clockwise seen from C12

SMILES: C[C@@H](CN(C)C)O[N+](=O)[O-]

Atoms in the order of the SMILES: C12, C5, C1, N6, C13, C3, O8, N22, O11, O16